## Conformers, computed (gas phase, atoms numbered as in the SMILES, hydrogens last, ±0.4 kJ/mol)

### O=C(O)[C@H]1C[C@@H](Cl)OC1=O

| conformer | shape | ΔE (kJ/mol) |
| --- | --- | --- |
| 1 | O1-C2-O3-H11 -174°; O1-C2-C4-C5 23°; hydrogen bond O3-H···O10 1.98 Å | 0.0 |
| 2 | O1-C2-O3-H11 -171°; O1-C2-C4-C5 28°; hydrogen bond O3-H···O10 1.85 Å | 1.1 |
| 3 | O1-C2-O3-H11 -1°; O1-C2-C4-C5 43° | 2.1 |
| 4 | O1-C2-O3-H11 1°; O1-C2-C4-C5 -121° | 5.1 |
| 5 | O1-C2-O3-H11 2°; O1-C2-C4-C5 126° | 6.9 |

### C=CO[C@H](/C=C/F)c1ccc([N+](=O)[O-])cc1

| conformer | shape | ΔE (kJ/mol) |
| --- | --- | --- |
| 1 | C1-C2-O3-C4 -3°; C2-O3-C4-C5 -162°; O3-C4-C5-C6 -125°; O3-C4-C8-C9 -148°; C10-C11-N12-O13 0° | 0.0 |
| 2 | C1-C2-O3-C4 -3°; C2-O3-C4-C5 -166°; O3-C4-C5-C6 119°; O3-C4-C8-C9 -151°; C10-C11-N12-O13 1° | 0.1 |
| 3 | C1-C2-O3-C4 -1°; C2-O3-C4-C5 -79°; O3-C4-C5-C6 125°; O3-C4-C8-C9 -176°; C10-C11-N12-O13 -179° | 3.9 |
| 4 | C1-C2-O3-C4 1°; C2-O3-C4-C5 -79°; O3-C4-C5-C6 -125°; O3-C4-C8-C9 -144°; C10-C11-N12-O13 -180° | 4.9 |
| 5 | C1-C2-O3-C4 -167°; C2-O3-C4-C5 -167°; O3-C4-C5-C6 -125°; O3-C4-C8-C9 -147°; C10-C11-N12-O13 0° | 5.9 |

### O=C=C(CCl)CCl

| conformer | shape | ΔE (kJ/mol) |
| --- | --- | --- |
| 1 | C2-C3-C4-Cl5 -112°; C2-C3-C6-Cl7 -113° | 0.0 |
| 2 | C2-C3-C4-Cl5 -98°; C2-C3-C6-Cl7 98° | 10.4 |

### CC[C@H](N)Cn1cc(Nc2cccs2)cn1

| conformer | shape | ΔE (kJ/mol) |
| --- | --- | --- |
| 1 | C1-C2-C3-N4 -65°; C2-C3-N4-H23 63°; C2-C3-C5-N6 -180°; C3-C5-N6-C7 -104°; C7-C8-N9-C10 16° | 0.0 |
| 2 | C1-C2-C3-N4 -61°; C2-C3-N4-H23 76°; C2-C3-C5-N6 -168°; C3-C5-N6-C7 91°; C7-C8-N9-C10 -17° | 1.9 |
| 3 | C1-C2-C3-N4 -61°; C2-C3-N4-H23 -47°; C2-C3-C5-N6 -53°; C3-C5-N6-C7 106°; C7-C8-N9-C10 -20° | 5.0 |
| 4 | C1-C2-C3-N4 -64°; C2-C3-N4-H23 175°; C2-C3-C5-N6 -62°; C3-C5-N6-C7 105°; C7-C8-N9-C10 -12° | 5.3 |
| 5 | C1-C2-C3-N4 -62°; C2-C3-N4-H23 -46°; C2-C3-C5-N6 -54°; C3-C5-N6-C7 107°; C7-C8-N9-C10 24° | 8.5 |

### CC(=O)N[C@H]1CCC=C1S(C)(=O)=O

| conformer | shape | ΔE (kJ/mol) |
| --- | --- | --- |
| 1 | C1-C2-N4-C5 175°; C2-N4-C5-C6 79°; C8-C9-S10-C11 -120°; hydrogen bond N4-H···O13 2.13 Å | 0.0 |
| 2 | C1-C2-N4-C5 170°; C2-N4-C5-C6 76°; C8-C9-S10-C11 -124°; hydrogen bond N4-H···O13 2.22 Å | 1.3 |
| 3 | C1-C2-N4-C5 -178°; C2-N4-C5-C6 -55°; C8-C9-S10-C11 95° | 4.6 |
| 4 | C1-C2-N4-C5 -164°; C2-N4-C5-C6 -53°; C8-C9-S10-C11 -104° | 6.8 |
| 5 | C1-C2-N4-C5 172°; C2-N4-C5-C6 74°; C8-C9-S10-C11 -4°; hydrogen bond N4-H···O12 2.24 Å | 11.6 |

### CC(C)[C@]1(CNc2cnns2)CCC[C@@H](C)[C@H](C(N)=O)[C@@H](F)C1

| conformer | shape | ΔE (kJ/mol) |
| --- | --- | --- |
| 1 | C1-C2-C4-C5 171°; C2-C4-C5-N6 57°; C4-C5-N6-C7 -152°; C5-N6-C7-C8 19°; C15-C17-C18-N19 109° | 0.0 |
| 2 | C1-C2-C4-C5 -50°; C2-C4-C5-N6 -61°; C4-C5-N6-C7 176°; C5-N6-C7-C8 165°; C15-C17-C18-N19 126° | 14.6 |
| 3 | C1-C2-C4-C5 45°; C2-C4-C5-N6 58°; C4-C5-N6-C7 -152°; C5-N6-C7-C8 -161°; C15-C17-C18-N19 -72° | 15.4 |
| 4 | C1-C2-C4-C5 -53°; C2-C4-C5-N6 -53°; C4-C5-N6-C7 178°; C5-N6-C7-C8 -15°; C15-C17-C18-N19 -100° | 15.9 |
| 5 | C1-C2-C4-C5 74°; C2-C4-C5-N6 65°; C4-C5-N6-C7 -113°; C5-N6-C7-C8 15°; C15-C17-C18-N19 -69° | 17.6 |